# Heats of reaction, computed (gas phase, 298.15 K, machine-learned potential, ±0.03 eV)

reaction	type	ΔH (eV)
CNC(N)c1ncon1 + nitric acid (O[N+](=O)[O-]) -> CNC(N)c1noc([N+](=O)[O-])n1 + water (O)	nitration of the aromatic ring with nitric acid	-0.700
CNC(N)c1ncon1 + chlorine (ClCl) -> CNC(N)c1noc(Cl)n1 + hydrogen chloride (Cl)	chlorination of the aromatic ring	-1.131
CNC(N)c1ncon1 + chlorine (ClCl) -> CNC(N)(Cl)c1ncon1 + hydrogen chloride (Cl)	chlorination of a saturated carbon	-1.516
CNC(N)c1ncon1 + chlorine (ClCl) -> NC(NCCl)c1ncon1 + hydrogen chloride (Cl)	chlorination of a saturated carbon	-1.489